Bond dissociation enthalpy by substituent, calculated (gas phase, 298.15 K, machine-learned potential, ±1.9 kJ/mol):

| substituent | molecule | product | bond dissociation enthalpy (kJ/mol) |
| --- | --- | --- | --- |
| methyl | CCC(C)(C)C(C)=O | [CH2]C + C[C](C)C(C)=O | 318.9 |
| acetoxy | CC(=O)OCC(C)(C)C(C)=O | [CH2]OC(C)=O + C[C](C)C(C)=O | 326.1 |
| phenyl | CC(=O)C(C)(C)Cc1ccccc1 | C[C](C)C(C)=O + [CH2]c1ccccc1 | 275.6 |
| cyclopropyl | CC(=O)C(C)(C)CC1CC1 | C[C](C)C(C)=O + [CH2]C1CC1 | 310.8 |
| bromo | CC(=O)C(C)(C)CBr | C[C](C)C(C)=O + [CH2]Br | 324.0 |
| hydroxy | CC(=O)C(C)(C)CO | C[C](C)C(C)=O + [CH2]O | 321.2 |
| trifluoromethyl | CC(=O)C(C)(C)CC(F)(F)F | C[C](C)C(C)=O + [CH2]C(F)(F)F | 330.4 |
| H | CC(=O)C(C)(C)C | C[C](C)C(C)=O + [CH3] | 324.6 |
| ethynyl | C#CCC(C)(C)C(C)=O | C#C[CH2] + C[C](C)C(C)=O | 280.7 |
| hydroxymethyl | CC(=O)C(C)(C)CCO | C[C](C)C(C)=O + [CH2]CO | 329.2 |
| amino | CC(=O)C(C)(C)CN | C[C](C)C(C)=O + [CH2]N | 299.0 |
| ethyl | CCCC(C)(C)C(C)=O | [CH2]CC + C[C](C)C(C)=O | 321.0 |

| substituent | molecule | product | bond dissociation enthalpy (kJ/mol) |
| --- | --- | --- | --- |
| fluoro | CNC(=O)C(N)F | [CH3] + [NH]C(=O)C(N)F | 405.3 |
| dimethylamino | CNC(=O)C(N)N(C)C | [CH3] + CN(C)C(N)C([NH])=O | 409.1 |
| 2-furyl | CNC(=O)C(N)c1ccco1 | [CH3] + [NH]C(=O)C(N)c1ccco1 | 403.5 |
| bromo | CNC(=O)C(N)Br | [CH3] + [NH]C(=O)C(N)Br | 402.1 |
| 4-chlorophenyl | CNC(=O)C(N)c1ccc(Cl)cc1 | [CH3] + [NH]C(=O)C(N)c1ccc(Cl)cc1 | 407.2 |
| phenoxy | CNC(=O)C(N)Oc1ccccc1 | [CH3] + [NH]C(=O)C(N)Oc1ccccc1 | 405.7 |
| 4-nitrophenyl | CNC(=O)C(N)c1ccc([N+](=O)[O-])cc1 | [CH3] + [NH]C(=O)C(N)c1ccc([N+](=O)[O-])cc1 | 410.1 |
| aminomethyl | CNC(=O)C(N)CN | [CH3] + [NH]C(=O)C(N)CN | 412.3 |
| chloromethyl | CNC(=O)C(N)CCl | [CH3] + [NH]C(=O)C(N)CCl | 405.8 |
| ethynyl | C#CC(N)C(=O)NC | C#CC(N)C([NH])=O + [CH3] | 404.3 |
| propargyl | C#CCC(N)C(=O)NC | C#CCC(N)C([NH])=O + [CH3] | 405.2 |
| 2-hydroxyethyl | CNC(=O)C(N)CCO | [CH3] + [NH]C(=O)C(N)CCO | 417.2 |